## Vibrations of NCOCOCCO, C4H11NO3, computed (isolated molecules, harmonic)

Vibrational wavenumbers, cm⁻¹: 36, 52, 69, 116, 191, 247, 295, 358, 366, 408, 451, 541, 666, 822, 848, 914, 942, 960, 1032, 1089, 1116, 1135, 1160, 1169, 1208, 1250, 1261, 1272, 1334, 1385, 1394, 1405, 1424, 1446, 1448, 1507, 1510, 1519, 1534, 1680, 3012, 3024, 3025, 3029, 3069, 3086, 3094, 3111, 3529, 3616, 3822
Zero-point energy: 104.3 kcal/mol
Entropy at 298.15 K (vibrations below 60 cm^-1 counted as 60): 406.6 J/(mol K)
Rotational constants (GHz): 5.466, 0.805, 0.761